# Bonds broken and formed, calculated (isolated molecules, 298.15 K, bond dissociation enthalpies in kJ/mol, ±2 kJ/mol)

CCNC(=O)COC + hydrogen ([H][H]) -> ethylamine (CCN) + COCC=O; broken N-C in CCNC(=O)COC 414, H-H in hydrogen ([H][H]) 435; formed N-H in ethylamine (CCN) 416, C-H in COCC=O 372; ΔH 849 - 788 = 61 kJ/mol

CCCCCO[N+](=O)[O-] + hydrogen ([H][H]) -> butane (CCCC) + methyl nitrate (CO[N+](=O)[O-]); broken C-C in CCCCCO[N+](=O)[O-] 378, H-H in hydrogen ([H][H]) 435; formed C-H in butane (CCCC) 424, C-H in methyl nitrate (CO[N+](=O)[O-]) 419; ΔH 813 - 843 = -30 kJ/mol